Computed bond lengths and angles (gas phase, atoms numbered as in the SMILES, hydrogens last)

O[C@@H](OCc1ccccc1)[C@H](S)c1ncns1:

bond	length (Å)
O1-C2	1.389
C2-O3	1.403
O3-C4	1.432
C4-C5	1.496
C5:C6	1.393
C6:C7	1.390
C7:C8	1.391
C8:C9	1.391
C9:C10	1.390
C2-C11	1.526
C11-S12	1.822
C11-C13	1.494
C13:N14	1.311
N14:C15	1.364
C15:N16	1.312
N16:S17	1.647
C10:C5	1.393
S17:C13	1.717
O1-H18	0.967
C2-H19	1.095
C4-H20	1.095
C4-H21	1.090
C6-H22	1.082
C7-H23	1.081
C8-H24	1.081
C9-H25	1.081
C10-H26	1.082
C11-H27	1.089
S12-H28	1.339
C15-H29	1.079

angle	value (degrees)
O1-C2-O3	112.8
O1-C2-C11	112.4
O3-C2-C11	106.0
C2-O3-C4	113.2
O3-C4-C5	108.0
C4-C5-C6	120.5
C4-C5-C10	120.2
C6-C5-C10	119.3
C5-C6-C7	120.4
C6-C7-C8	120.0
C7-C8-C9	119.9
C8-C9-C10	119.9
C9-C10-C5	120.5
C2-C11-S12	111.1

C=C[C@@H](O/C=C/CC(C)=O)OC(C)=O:

bond	length (Å)
C1=C2	1.328
C2-C3	1.494
C3-O4	1.403
O4-C5	1.365
C5=C6	1.332
C6-C7	1.492
C7-C8	1.520
C8-C9	1.507
C8=O10	1.211
C3-O11	1.421
O11-C12	1.357
C12-C13	1.494
C12=O14	1.203
C1-H15	1.080
C1-H16	1.080
C2-H17	1.082
C3-H18	1.091
C5-H19	1.081
C6-H20	1.080
C7-H21	1.095
C7-H22	1.093
C9-H23	1.091
C9-H24	1.085
C9-H25	1.090
C13-H26	1.084
C13-H27	1.086
C13-H28	1.090

angle	value (degrees)
C1-C2-C3	124.2
C2-C3-O4	107.1
C2-C3-O11	111.1
O4-C3-O11	108.0
C3-O4-C5	116.9
O4-C5-C6	128.0
C5-C6-C7	121.4
C6-C7-C8	112.7
C7-C8-C9	116.1
C7-C8-O10	122.0
C9-C8-O10	121.9
C3-O11-C12	117.7
O11-C12-C13	110.6
O11-C12-O14	123.6